Distorted molecules: calculated positions (Å), displacements from the relaxed shape (Å), forces (meV/Å, ±9) and work on the way back, half of force times distance (meV); atoms in the order of the SMILES, hydrogens last

## COC[C@@H]1CC[C@@H](S(C)(=O)=O)CC1

{"atoms": ["C", "O", "C", "C", "C", "C", "C", "S", "C", "O", "O", "C", "C", "H", "H", "H", "H", "H", "H", "H", "H", "H", "H", "H", "H", "H", "H", "H", "H", "H", "H"],
 "positions": [[-0.922, 1.528, 4.387], [-0.278, 1.307, 3.203], [-1.161, 1.179, 2.129], [-0.406, 0.893, 0.829], [-1.416, 0.837, -0.381], [-0.662, 0.554, -1.634], [0.181, -0.707, -1.563], [1.022, -0.919, -3.096], [1.899, -2.482, -3.004], [0.009, -1.127, -4.09], [1.989, 0.122, -3.271], [1.132, -0.636, -0.391], [0.432, -0.365, 0.93], [-1.499, 2.442, 4.36], [-1.583, 0.727, 4.698], [-0.164, 1.65, 5.173], [-1.823, 0.313, 2.344], [-1.795, 2.047, 2.017], [0.275, 1.749, 0.68], [-2.123, -0.007, -0.17], [-1.952, 1.746, -0.448], [-1.351, 0.502, -2.484], [-0.016, 1.367, -1.895], [-0.488, -1.577, -1.495], [2.327, -2.642, -3.933], [2.65, -2.36, -2.25], [1.148, -3.271, -2.651], [1.891, 0.172, -0.57], [1.742, -1.567, -0.29], [1.134, -0.292, 1.719], [-0.241, -1.227, 1.149]],
 "displacements": [[-0.003, -0.014, -0.015], [-0.014, 0.0, 0.026], [0.021, 0.027, 0.01], [0.018, -0.013, -0.003], [-0.028, 0.02, -0.035], [-0.009, -0.009, 0.024], [-0.012, 0.0, -0.01], [0.002, 0.014, 0.023], [0.014, -0.015, -0.049], [-0.001, -0.009, 0.034], [-0.009, 0.015, 0.003], [-0.038, -0.008, -0.006], [0.012, -0.004, 0.012], [0.021, -0.014, 0.001], [-0.009, 0.021, 0.032], [-0.01, -0.002, 0.009], [0.03, 0.008, 0.017], [0.009, -0.004, -0.01], [0.029, -0.009, 0.008], [-0.023, -0.011, -0.004], [0.019, 0.01, -0.018], [0.004, 0.03, 0.001], [-0.024, -0.036, -0.018], [-0.026, 0.0, -0.042], [0.031, 0.026, 0.009], [-0.035, 0.004, -0.022], [-0.037, -0.022, 0.026], [0.01, -0.005, 0.01], [0.001, -0.014, 0.006], [0.009, -0.011, -0.024], [-0.002, -0.02, 0.009]],
 "forces": [[134.0, 530.0, 1660.0], [1027.0, -134.0, -1075.0], [-265.0, -1377.0, -431.0], [-694.0, 880.0, 110.0], [1060.0, -1858.0, 2065.0], [-433.0, -85.0, -1611.0], [-354.0, -306.0, 728.0], [90.0, -833.0, -1111.0], [-2293.0, -14.0, 2921.0], [-226.0, 224.0, -187.0], [158.0, 231.0, 148.0], [1849.0, -202.0, 303.0], [-1431.0, -682.0, -1019.0], [-342.0, 405.0, -33.0], [-219.0, -423.0, -140.0], [-172.0, -81.0, -281.0], [2.0, 263.0, -173.0], [-181.0, 526.0, 27.0], [-148.0, -197.0, -140.0], [321.0, 715.0, -185.0], [-638.0, 910.0, -94.0], [27.0, -247.0, 105.0], [558.0, 680.0, 100.0], [178.0, 55.0, 73.0], [551.0, -430.0, -1811.0], [522.0, -105.0, 303.0], [1146.0, 1000.0, -858.0], [-699.0, -521.0, -14.0], [-521.0, 521.0, -158.0], [669.0, 96.0, 768.0], [325.0, 452.0, 13.0]],
 "work": [[16.0], [21.0], [24.0], [12.0], [70.0], [17.0], [2.0], [19.0], [88.0], [4.0], [-1.0], [35.0], [13.0], [6.0], [6.0], [0.0], [0.0], [2.0], [2.0], [7.0], [1.0], [4.0], [20.0], [4.0], [5.0], [13.0], [43.0], [2.0], [4.0], [7.0], [5.0]]}

Sum of the work: 450 meV. Energy above the relaxed shape: 448 meV

## CC(C)/C=C/C=C/c1ccc(C(F)(F)F)cc1

{"atoms": ["C", "C", "C", "C", "C", "C", "C", "C", "C", "C", "C", "C", "F", "F", "F", "C", "C", "H", "H", "H", "H", "H", "H", "H", "H", "H", "H", "H", "H", "H", "H", "H"],
 "positions": [[0.203, -4.85, 1.957], [0.145, -4.318, 0.498], [1.172, -5.02, -0.345], [0.53, -2.845, 0.469], [-0.355, -1.979, 0.083], [0.071, -0.531, 0.017], [-0.892, 0.412, -0.423], [-0.661, 1.939, -0.538], [-1.596, 2.69, -1.001], [-1.427, 4.065, -1.003], [-0.265, 4.674, -0.514], [-0.136, 6.112, -0.609], [-0.781, 6.805, -1.541], [1.166, 6.586, -0.739], [-0.494, 6.681, 0.647], [0.746, 3.819, -0.093], [0.562, 2.515, 0.103], [-0.045, -5.939, 1.979], [-0.562, -4.301, 2.598], [1.246, -4.653, 2.411], [-0.775, -4.505, 0.041], [2.187, -4.978, 0.014], [1.156, -4.724, -1.414], [0.892, -6.133, -0.312], [1.517, -2.552, 0.782], [-1.279, -2.177, -0.417], [0.918, -0.208, 0.375], [-1.78, 0.081, -0.793], [-2.548, 2.305, -1.342], [-2.325, 4.68, -1.449], [1.669, 4.316, 0.299], [1.383, 1.815, 0.327]],
 "displacements": [[-0.03, -0.017, 0.019], [-0.063, -0.003, -0.003], [-0.026, 0.076, 0.017], [0.012, 0.007, 0.002], [-0.042, -0.076, 0.07], [0.066, -0.04, 0.011], [-0.046, -0.04, 0.015], [-0.046, 0.044, -0.072], [0.023, -0.037, -0.028], [0.03, -0.039, 0.023], [0.012, 0.001, 0.052], [-0.029, -0.049, -0.036], [0.057, 0.058, -0.013], [-0.002, 0.067, 0.032], [-0.012, -0.029, 0.054], [0.01, -0.045, -0.037], [-0.005, 0.024, 0.11], [-0.047, -0.042, 0.01], [-0.074, 0.003, 0.037], [0.023, 0.04, 0.036], [0.022, -0.048, -0.053], [-0.027, -0.009, -0.003], [-0.023, 0.03, -0.019], [-0.074, 0.028, 0.033], [0.024, 0.006, -0.069], [0.009, 0.013, -0.047], [-0.061, 0.003, -0.017], [0.032, -0.048, 0.021], [-0.012, 0.022, -0.006], [-0.086, -0.051, -0.022], [0.014, 0.004, 0.003], [0.017, -0.065, -0.061]],
 "forces": [[-77.0, 520.0, 616.0], [3129.0, 928.0, 1423.0], [-578.0, -2817.0, -1025.0], [-601.0, -2981.0, 726.0], [868.0, 4518.0, -1204.0], [-8203.0, -338.0, -2635.0], [5114.0, 944.0, 1243.0], [5021.0, -5485.0, 4235.0], [-3513.0, 2871.0, -1602.0], [-1821.0, 2721.0, -926.0], [-2053.0, -1677.0, -2154.0], [2084.0, 4150.0, 2250.0], [-631.0, -1104.0, 284.0], [-928.0, -1352.0, 25.0], [-90.0, -812.0, -1712.0], [2389.0, 2922.0, 2094.0], [-1674.0, -3193.0, -2708.0], [380.0, 804.0, 103.0], [977.0, -695.0, -717.0], [-1626.0, -458.0, -715.0], [-1696.0, 106.0, -376.0], [316.0, 338.0, 282.0], [-39.0, -9.0, 677.0], [556.0, 1275.0, -288.0], [188.0, -28.0, 227.0], [-557.0, -463.0, 272.0], [4577.0, 1268.0, 1833.0], [-2430.0, -928.0, -882.0], [142.0, -183.0, -154.0], [2098.0, -946.0, 1057.0], [-734.0, -592.0, -575.0], [-593.0, 697.0, 324.0]],
 "work": [[-3.0], [102.0], [108.0], [13.0], [232.0], [278.0], [127.0], [389.0], [71.0], [91.0], [69.0], [172.0], [52.0], [44.0], [34.0], [93.0], [183.0], [25.0], [50.0], [41.0], [11.0], [6.0], [6.0], [7.0], [6.0], [12.0], [153.0], [26.0], [2.0], [78.0], [7.0], [38.0]]}

Sum of the work: 2525 meV. Energy above the relaxed shape: 2514 meV

## C=C[C@H](CC#N)C[C@@H](F)C=C

{"atoms": ["C", "C", "C", "C", "C", "N", "C", "C", "F", "C", "C", "H", "H", "H", "H", "H", "H", "H", "H", "H", "H", "H", "H"],
 "positions": [[-0.61, 0.741, 3.23], [-0.15, 1.107, 2.085], [0.37, 0.084, 1.051], [1.835, 0.352, 0.775], [2.053, 1.648, 0.037], [2.131, 2.644, -0.485], [-0.488, 0.182, -0.222], [-0.004, -0.731, -1.352], [0.18, -2.055, -0.807], [-0.967, -0.772, -2.516], [-1.619, -1.859, -2.901], [-1.037, 1.455, 3.946], [-0.707, -0.281, 3.548], [-0.109, 2.12, 1.779], [0.298, -0.875, 1.496], [2.29, -0.365, 0.125], [2.428, 0.432, 1.673], [-1.548, -0.147, 0.034], [-0.543, 1.202, -0.605], [0.986, -0.438, -1.753], [-1.087, 0.198, -2.953], [-1.439, -2.765, -2.459], [-2.256, -1.77, -3.76]],
 "displacements": [[0.033, 0.026, -0.022], [0.01, 0.032, 0.021], [0.001, -0.025, 0.005], [-0.018, -0.038, 0.025], [0.012, -0.017, -0.019], [-0.012, -0.026, 0.021], [0.01, 0.027, -0.006], [0.002, 0.005, -0.011], [0.005, -0.032, 0.033], [-0.011, -0.012, -0.023], [-0.029, -0.01, 0.019], [-0.017, 0.009, -0.005], [-0.034, 0.044, -0.003], [0.035, -0.005, -0.005], [-0.024, 0.022, 0.034], [0.013, 0.037, -0.008], [0.013, 0.014, -0.01], [-0.034, -0.003, -0.013], [0.005, 0.023, -0.011], [0.01, -0.036, -0.062], [0.026, -0.001, 0.021], [-0.007, 0.041, -0.012], [0.019, 0.027, -0.007]],
 "forces": [[-1673.0, 41.0, 2972.0], [1301.0, -1089.0, -2863.0], [-566.0, 2089.0, 151.0], [675.0, 1678.0, -984.0], [-812.0, -3884.0, 2479.0], [363.0, 3286.0, -1848.0], [-1004.0, -1236.0, 197.0], [185.0, -853.0, -62.0], [-225.0, 1238.0, -524.0], [645.0, -97.0, 1297.0], [-106.0, 2170.0, -1277.0], [351.0, -160.0, -354.0], [197.0, -373.0, -124.0], [10.0, 915.0, -162.0], [-152.0, -1041.0, 222.0], [153.0, -872.0, -161.0], [42.0, -199.0, 370.0], [1238.0, 472.0, -283.0], [85.0, 29.0, 109.0], [-377.0, -74.0, 416.0], [-234.0, 269.0, -440.0], [223.0, -2043.0, 974.0], [-317.0, -267.0, -106.0]],
 "work": [[60.0], [41.0], [26.0], [50.0], [-5.0], [64.0], [22.0], [2.0], [29.0], [18.0], [21.0], [3.0], [11.0], [2.0], [6.0], [14.0], [3.0], [20.0], [0.0], [13.0], [8.0], [49.0], [6.0]]}

Sum of the work: 464 meV. Energy above the relaxed shape: 465 meV